# Reaction thermochemistry (computed, gas phase, 298.15 K, ±4 kJ/mol)

reaction	type	heat of reaction (kJ/mol)
CC(C)(C)c1ccc2cccc(C=O)c2c1 + methane, C ⇌ isobutane, CC(C)C + Cc1ccc2cccc(C=O)c2c1	exchange of groups with methane	14
CC(C)(C)c1ccc2cccc(C=O)c2c1 + hydrogen, [H][H] ⇌ CC(C)(C)c1ccc2cccc(CO)c2c1	hydrogenation of the C=O bond	-61
CC(C)(C)c1ccc2cccc(C=O)c2c1 + methylamine, CN ⇌ CN=Cc1cccc2ccc(C(C)(C)C)cc12 + water, O	imine formation with methylamine	-18
CC(C)(C)c1ccc2cccc(C=O)c2c1 + chlorine, ClCl ⇌ CC(C)(C)c1cc2c(C=O)cccc2cc1Cl + hydrogen chloride, Cl	chlorination of the aromatic ring	-107
CC(C)(C)c1ccc2cccc(C=O)c2c1 + chlorine, ClCl ⇌ CC(C)(CCl)c1ccc2cccc(C=O)c2c1 + hydrogen chloride, Cl	chlorination of a saturated carbon	-118
CC(C)(C)c1ccc2cccc(C=O)c2c1 + methanol, CO ⇌ COC(O)c1cccc2ccc(C(C)(C)C)cc12	addition of methanol to the carbonyl group	-34
CC(C)(C)c1ccc2cccc(C=O)c2c1 + nitric acid, O[N+](=O)[O-] ⇌ CC(C)(C)c1cc([N+](=O)[O-])c2cccc(C=O)c2c1 + water, O	nitration of the aromatic ring with nitric acid	-112
CC(C)(C)c1ccc2cccc(C=O)c2c1 + water, O ⇌ CC(C)(C)c1ccc2cccc(C(O)O)c2c1	hydration of the carbonyl group	-14
C=CC(=O)CNC(C)=O + hydrogen bromide, Br ⇌ CC(=O)NCC(=O)CCBr	addition of hydrogen bromide to the C=C bond	-66
C=CC(=O)CNC(C)=O + hydrogen chloride, Cl ⇌ CC(=O)NCC(=O)CCCl	addition of hydrogen chloride to the C=C bond	-57
C=CC(=O)CNC(C)=O + methylamine, CN ⇌ C=CC(CNC(C)=O)=NC + water, O	imine formation with methylamine	-7
C=CC(=O)CNC(C)=O + water, O ⇌ C=CC(O)(O)CNC(C)=O	hydration of the carbonyl group	-24
C=CC(=O)CNC(C)=O + chlorine, ClCl ⇌ C=CC(=O)CNC(=O)CCl + hydrogen chloride, Cl	chlorination of a saturated carbon	-110
C=CC(=O)CNC(C)=O + methanol, CO ⇌ C=CC(O)(CNC(C)=O)OC	addition of methanol to the carbonyl group	-41
C=CC(=O)CNC(C)=O + water, O ⇌ CC(=O)NCC(=O)CCO	addition of water to the C=C bond	-41
C=CC(=O)CNC(C)=O + methane, C ⇌ propene, C=CC + CC(=O)NCC=O	exchange of groups with methane	43
CCCC(=O)Nc1cccc(N(C)C)c1 + methane, C ⇌ butane, CCCC + CN(C)c1cccc(NC=O)c1	exchange of groups with methane	37
CCCC(=O)Nc1cccc(N(C)C)c1 + chlorine, ClCl ⇌ CCCC(=O)Nc1cccc(N(C)C)c1Cl + hydrogen chloride, Cl	chlorination of the aromatic ring	-115
CCCC(=O)Nc1cccc(N(C)C)c1 + chlorine, ClCl ⇌ CCCC(=O)Nc1cc(Cl)cc(N(C)C)c1 + hydrogen chloride, Cl	chlorination of the aromatic ring	-125
CCCC(=O)Nc1cccc(N(C)C)c1 + water, O ⇌ CCCC(=O)O + CN(C)c1cccc(N)c1	hydrolysis of the C(=O)-N bond	11
CCCC(=O)Nc1cccc(N(C)C)c1 + chlorine, ClCl ⇌ CN(C)c1cccc(NC(=O)CCCCl)c1 + hydrogen chloride, Cl	chlorination of a saturated carbon	-125
CCCC(=O)Nc1cccc(N(C)C)c1 + methane, C ⇌ CC(=O)Nc1cccc(N(C)C)c1 + propane, CCC	exchange of groups with methane	13
CCCC(=O)Nc1cccc(N(C)C)c1 + nitric acid, O[N+](=O)[O-] ⇌ CCCC(=O)Nc1ccc([N+](=O)[O-])c(N(C)C)c1 + water, O	nitration of the aromatic ring with nitric acid	-102
CCCC(=O)Nc1cccc(N(C)C)c1 + nitric acid, O[N+](=O)[O-] ⇌ CCCC(=O)Nc1cc(N(C)C)ccc1[N+](=O)[O-] + water, O	nitration of the aromatic ring with nitric acid	-143